Computed conformers (gas phase, atoms numbered as in the SMILES, hydrogens last, ±0.4 kJ/mol):

CS(=O)(=O)/C=C(\O)Oc1ccncc1Br:

conformer	shape	energy above the lowest (kJ/mol)
1	C1-S2-C5-C6 105°; C5-C6-O7-H20 4°; C5-C6-O8-C9 11°; C6-O8-C9-C10 -105°; hydrogen bond O7-H···O4 1.69 Å	0.00
2	C1-S2-C5-C6 -110°; C5-C6-O7-H20 -2°; C5-C6-O8-C9 -168°; C6-O8-C9-C10 -112°; hydrogen bond O7-H···O4 1.67 Å	2.41
3	C1-S2-C5-C6 -109°; C5-C6-O7-H20 -5°; C5-C6-O8-C9 7°; C6-O8-C9-C10 -102°; hydrogen bond O7-H···O4 1.69 Å	3.28

CS(=O)(=O)/C=C/[C@H](S)c1nnsn1:

conformer	shape	energy above the lowest (kJ/mol)
1	C1-S2-C5-C6 -113°; C5-C6-C7-S8 -112°; C6-C7-S8-H20 -66°; C6-C7-C9-N10 58°	0.00
2	C1-S2-C5-C6 112°; C5-C6-C7-S8 118°; C6-C7-S8-H20 -65°; C6-C7-C9-N10 -124°	0.05
3	C1-S2-C5-C6 -115°; C5-C6-C7-S8 116°; C6-C7-S8-H20 -62°; C6-C7-C9-N10 -114°	0.27
4	C1-S2-C5-C6 -113°; C5-C6-C7-S8 -4°; C6-C7-S8-H20 -70°; C6-C7-C9-N10 61°	0.46

CS(=O)(=O)/C=C\[C@H](S)c1nnsn1:

conformer	shape	energy above the lowest (kJ/mol)
1	C1-S2-C5-C6 95°; C5-C6-C7-S8 -92°; C6-C7-S8-H20 -60°; C6-C7-C9-N10 49°	0.00
2	C1-S2-C5-C6 -83°; C5-C6-C7-S8 -104°; C6-C7-S8-H20 75°; C6-C7-C9-N10 -124°	1.42
3	C1-S2-C5-C6 94°; C5-C6-C7-S8 -90°; C6-C7-S8-H20 -58°; C6-C7-C9-N10 -149°	2.17
4	C1-S2-C5-C6 -85°; C5-C6-C7-S8 -124°; C6-C7-S8-H20 -75°; C6-C7-C9-N10 -91°	2.48
5	C1-S2-C5-C6 138°; C5-C6-C7-S8 -97°; C6-C7-S8-H20 80°; C6-C7-C9-N10 43°	5.79